Bonds broken and formed, computed (gas phase, 298.15 K, bond dissociation enthalpies in kJ/mol, ±2 kJ/mol)

CS(=O)(=O)C1CN(C#N)CCO1 + water (O) → N#CO + CS(=O)(=O)C1CNCCO1
Broken: C-N in CS(=O)(=O)C1CN(C#N)CCO1 453.8, O-H in water (O) 496.4
Formed: C-O in N#CO 491.9, N-H in CS(=O)(=O)C1CNCCO1 400.4
ΔH = 950.2 - 892.3 = 57.9 kJ/mol